Computed bond lengths and angles of C=C(C)/C=C\C#CC (isolated molecules, atoms numbered as in the SMILES, hydrogens last)

bond: length (Å)
- C1=C2: 1.344
- C2-C3: 1.500
- C2-C4: 1.460
- C4=C5: 1.349
- C5-C6: 1.424
- C6#C7: 1.210
- C7-C8: 1.458

angle: value (degrees)
- C1-C2-C3: 120.9
- C1-C2-C4: 118.2
- C3-C2-C4: 120.9
- C2-C4-C5: 129.5
- C4-C5-C6: 128.0
- C5-C6-C7: 175.8
- C6-C7-C8: 177.6